**Calculated bond dissociation enthalpy by substituent (isolated molecules, 298.15 K, machine-learned potential, ±0.6 kcal/mol)**

substituent	molecule	product	bond dissociation enthalpy (kcal/mol)
formyl	N#CC(CC=O)c1ccc(F)cc1	N#C[C](CC=O)c1ccc(F)cc1 + [H]	83.2
dimethylamino	CN(C)CC(C#N)c1ccc(F)cc1	CN(C)C[C](C#N)c1ccc(F)cc1 + [H]	80.2
ethyl	CCCC(C#N)c1ccc(F)cc1	CCC[C](C#N)c1ccc(F)cc1 + [H]	81.3
4-aminophenyl	N#CC(Cc1ccc(N)cc1)c1ccc(F)cc1	N#C[C](Cc1ccc(N)cc1)c1ccc(F)cc1 + [H]	82.4
H	CC(C#N)c1ccc(F)cc1	C[C](C#N)c1ccc(F)cc1 + [H]	80.7